## Geometry and vibrations (computed, isolated molecules, Å, at the energy minimum)

### CC(=O)NC/C(O)=C/c1ccc(C(F)(F)F)cc1, C12H12F3NO2

30
CC(=O)NC/C(O)=C/c1ccc(C(F)(F)F)cc1
H 0.278 2.661 1.858
C 1.621 -3.288 0.978
C -0.530 1.152 0.590
H 2.146 -1.458 1.943
H -1.449 2.832 1.518
C 0.350 0.230 1.018
H 0.739 3.929 -0.018
H -0.966 -3.674 -1.171
C -0.282 -3.185 -0.493
F 1.723 -5.517 -1.316
H -1.335 5.929 -1.528
H -1.992 1.706 -0.495
H -1.003 4.754 -2.794
C -0.744 5.051 -1.781
H 0.312 5.306 -1.731
O -2.240 3.428 -0.866
N -0.186 3.546 0.044
C 0.742 -3.914 0.101
H 1.093 0.584 1.721
H 2.415 -3.852 1.444
C 0.439 -1.185 0.669
C -0.481 2.569 1.087
C 1.464 -1.940 1.256
C -0.436 -1.834 -0.215
H -1.235 -1.280 -0.679
O -1.523 0.875 -0.281
F -0.228 -5.963 -0.531
F 1.499 -6.044 0.756
C 0.930 -5.358 -0.243
C -1.123 3.941 -0.841

Frequencies (harmonic, cm-1): 10, 25, 38, 58, 68, 78, 92, 142, 155, 193, 216, 255, 284, 321, 329, 384, 408, 416, 425, 430, 464, 511, 555, 584, 604, 616, 636, 644, 671, 730, 754, 772, 786, 822, 841, 857, 871, 876, 935, 976, 999, 1004, 1035, 1050, 1065, 1092, 1099, 1135, 1170, 1199, 1207, 1211, 1241, 1279, 1316, 1333, 1350, 1359, 1389, 1411, 1427, 1436, 1464, 1471, 1478, 1495, 1558, 1563, 1617, 1664, 1706, 1744, 3054, 3062, 3141, 3144, 3158, 3176, 3180, 3204, 3210, 3246, 3489, 3664
Zero-point energy: 143.1 kcal/mol
Entropy at 298.15 K (vibrations below 60 cm^-1 counted as 60): 559.0 J/(mol K)
Rotational constants (GHz): 1.343, 0.129, 0.124

### NNc1cccc2nc3nnccc3c(C=O)c12, C12H9N5O

27
NNc1cccc2nc3nnccc3c(C=O)c12
N 2.871 0.505 -1.433
H -0.342 1.434 -2.359
C -3.219 -2.397 -1.218
C -1.854 -1.277 0.789
H 1.862 1.932 3.611
O 0.389 -0.352 -2.947
C -0.062 0.401 -2.112
N -2.893 -2.149 1.057
C -0.400 -0.055 -0.722
C 1.416 1.265 0.318
H 3.272 0.026 -0.634
C 0.367 0.630 2.859
C 0.262 0.419 0.406
H -1.983 -1.366 -2.616
H -3.830 -2.908 -1.947
H 2.360 -0.173 -1.988
C 1.413 1.491 2.732
C -2.217 -1.551 -1.578
H 2.831 2.434 1.378
N -1.272 -0.771 1.879
N 1.943 1.500 -0.980
N -3.544 -2.688 0.086
C 1.961 1.795 1.452
C -1.470 -0.946 -0.538
H 2.423 2.388 -1.015
H -0.043 0.357 3.820
C -0.240 0.056 1.700

Frequencies (harmonic, cm-1): 45, 86, 108, 137, 151, 174, 220, 223, 264, 293, 320, 332, 371, 388, 428, 441, 481, 501, 507, 561, 587, 596, 656, 666, 682, 737, 771, 791, 822, 838, 842, 860, 884, 916, 932, 954, 991, 992, 998, 1030, 1052, 1070, 1082, 1139, 1157, 1196, 1214, 1255, 1289, 1327, 1342, 1374, 1386, 1402, 1408, 1418, 1460, 1492, 1514, 1532, 1586, 1602, 1627, 1668, 1683, 1738, 3000, 3182, 3200, 3204, 3220, 3222, 3452, 3541, 3548
Zero-point energy: 126.0 kcal/mol
Entropy at 298.15 K (vibrations below 60 cm^-1 counted as 60): 482.4 J/(mol K)
Rotational constants (GHz): 0.721, 0.385, 0.260

### COCCC[N+](C)(C)[O-], C6H15NO2

24
COCCC[N+](C)(C)[O-]
H -1.540 -0.084 1.907
H 1.114 0.347 0.065
H -0.447 -0.412 4.008
O 0.257 -1.060 2.170
C -0.743 -0.778 0.031
C 0.093 -1.250 3.556
H 0.083 -1.059 -2.469
H 1.704 -0.343 -2.190
H -1.593 -1.842 1.698
H 0.246 2.882 -1.222
N 0.031 0.870 -1.682
H 1.802 2.036 -1.502
H -1.692 -0.666 -0.493
O -1.259 1.049 -2.093
H 1.083 -1.317 3.996
H -0.458 -2.172 3.764
H 0.669 0.216 -3.545
C 0.768 2.149 -1.826
C -0.989 -0.947 1.511
H 0.710 2.431 -2.872
C 0.684 -0.160 -2.528
C 0.074 0.467 -0.236
H -0.237 -1.669 -0.343
H -0.360 1.313 0.295

Frequencies (harmonic, cm-1): 38, 78, 93, 129, 213, 225, 250, 276, 286, 316, 373, 388, 443, 491, 514, 587, 774, 811, 895, 928, 966, 979, 982, 1061, 1095, 1124, 1142, 1168, 1185, 1196, 1228, 1235, 1271, 1281, 1290, 1346, 1358, 1416, 1420, 1427, 1454, 1468, 1482, 1486, 1490, 1496, 1499, 1500, 1514, 1518, 1531, 2979, 2995, 3020, 3049, 3051, 3054, 3060, 3067, 3113, 3131, 3139, 3156, 3162, 3187, 3196
Zero-point energy: 135.9 kcal/mol
Entropy at 298.15 K (vibrations below 60 cm^-1 counted as 60): 425.4 J/(mol K)
Rotational constants (GHz): 3.624, 0.685, 0.664

### CN(C)[SiH2]OC[C@H]1CO1, C5H13NO2Si

22
CN(C)[SiH2]OC[C@H]1CO1
H 2.511 -1.022 -0.400
H -0.761 3.019 -1.180
H 1.539 -2.050 1.743
C 1.042 -2.417 -1.252
H -1.710 0.123 -1.249
Si -0.243 0.953 1.676
H -1.348 0.292 2.400
H -2.718 1.526 -0.846
C -2.031 0.781 -0.437
C 0.957 -1.384 1.102
H 0.285 1.634 -1.546
H 1.699 -2.743 -2.047
O 0.615 -1.054 -1.338
H -0.076 -1.748 1.081
C -0.130 2.243 -0.737
O 1.042 -0.081 1.638
H 0.268 -3.115 -0.957
N -0.900 1.436 0.191
H -2.576 0.187 0.295
H 0.327 2.116 2.370
H 0.694 2.733 -0.220
C 1.512 -1.427 -0.287

Frequencies (harmonic, cm-1): 37, 56, 79, 105, 130, 181, 229, 254, 262, 288, 344, 370, 392, 488, 672, 680, 788, 798, 828, 874, 929, 946, 953, 999, 1039, 1100, 1102, 1128, 1132, 1162, 1166, 1182, 1197, 1228, 1284, 1308, 1348, 1376, 1450, 1466, 1477, 1490, 1499, 1502, 1519, 1536, 1539, 2240, 2285, 2998, 3002, 3004, 3051, 3058, 3068, 3101, 3111, 3113, 3148, 3208
Zero-point energy: 114.8 kcal/mol
Entropy at 298.15 K (vibrations below 60 cm^-1 counted as 60): 440.7 J/(mol K)
Rotational constants (GHz): 1.870, 1.044, 0.811